Conformers of CC(=O)c1ccnc(C(C)=O)c1, computed (gas phase, atoms numbered as in the SMILES, hydrogens last, ±0.004 eV)

conformer	shape	relative energy (eV)
1	C1-C2-C4-C5 179°; N7-C8-C9-C10 -1°	0.000
2	C1-C2-C4-C5 0°; N7-C8-C9-C10 0°	0.055
3	C1-C2-C4-C5 0°; N7-C8-C9-C10 -179°	0.255
4	C1-C2-C4-C5 -178°; N7-C8-C9-C10 -169°	0.278